# Enthalpies of homolysis of Nc1cocc1-c1ccccc1 (computed, gas phase, 298.15 K, from a machine-learned potential, ±2 kJ/mol)

bond: radicals formed | enthalpy of homolysis (kJ/mol)
N-H: [NH]c1cocc1-c1ccccc1 + [H] (hydrogen atom) | 365.6
C-N: [NH2] (amino radical) + [c]1cocc1-c1ccccc1 | 449.0
C-H: Nc1cocc1-c1c[c]ccc1 + [H] (hydrogen atom) | 470.8
C-H: Nc1cocc1-c1[c]cccc1 + [H] (hydrogen atom) | 471.2
C-H: Nc1cocc1-c1cc[c]cc1 + [H] (hydrogen atom) | 472.4
C-H: Nc1co[c]c1-c1ccccc1 + [H] (hydrogen atom) | 499.8
C-H: Nc1[c]occ1-c1ccccc1 + [H] (hydrogen atom) | 504.1
C-C: Nc1[c]coc1 + [c]1ccccc1 (phenyl radical) | 526.3